Proton affinities of COC1CCC(N(C)C)CC1N (computed, isolated molecules, 298.15 K, machine-learned potential, ±0.5 kcal/mol)

| ion formed | atom | proton affinity (kcal/mol) |
| --- | --- | --- |
| COC1CCC(N(C)C)CC1[NH3+] | N | 230.4 |